# Bond dissociation enthalpy by substituent (calculated, gas phase, 298.15 K, from a machine-learned potential, ±2 kJ/mol)

substituent	molecule	product	bond dissociation enthalpy (kJ/mol)
tert-butyl	Cc1ncc(C(C)(C)C)cn1	Cc1n[c]c(C(C)(C)C)cn1 + [H]	436.2
aminomethyl	Cc1ncc(CN)cn1	Cc1n[c]c(CN)cn1 + [H]	441.2
hydroxymethyl	Cc1ncc(CO)cn1	Cc1n[c]c(CO)cn1 + [H]	442.0
methoxycarbonyl	COC(=O)c1cnc(C)nc1	COC(=O)c1[c]nc(C)nc1 + [H]	448.4
cyano	Cc1ncc(C#N)cn1	Cc1n[c]c(C#N)cn1 + [H]	449.4

substituent	molecule	product	bond dissociation enthalpy (kJ/mol)
tert-butyl	CC(C)(C)c1cncc(N)c1	CC(C)(C)c1cn[c]c(N)c1 + [H]	444.6
aminomethyl	NCc1cncc(N)c1	NCc1cn[c]c(N)c1 + [H]	445.1
acetyl	CC(=O)c1cncc(N)c1	CC(=O)c1cn[c]c(N)c1 + [H]	445.9
cyclopropyl	Nc1cncc(C2CC2)c1	Nc1[c]ncc(C2CC2)c1 + [H]	446.2
nitro	Nc1cncc([N+](=O)[O-])c1	Nc1[c]ncc([N+](=O)[O-])c1 + [H]	448.4

substituent	molecule	product	bond dissociation enthalpy (kJ/mol)
dimethylamino	CN(C)CCCCCN(C)C	[CH2]N(C)C + [CH2]CCCN(C)C	336.1
cyano	CN(C)CCCCCC#N	[CH2]CCCN(C)C + [CH2]C#N	350.8
carboxy	CN(C)CCCCCC(=O)O	[CH2]CCCN(C)C + [CH2]C(=O)O	362.2
benzyl	CN(C)CCCCCCc1ccccc1	[CH2]CCCN(C)C + [CH2]Cc1ccccc1	374.6
bromo	CN(C)CCCCCBr	[CH2]CCCN(C)C + [CH2]Br	376.6